**Calculated reaction thermochemistry (isolated molecules, 298.15 K, ±0.6 kcal/mol)**

reaction: type | heat of reaction (kcal/mol) | ΔG (kcal/mol)
ON=Cc1nccnn1 + O[N+](=O)[O-] (nitric acid) ⇌ O=[N+]([O-])c1cnc(C=NO)nn1 + O (water): nitration of the aromatic ring with nitric acid | -21.8 | -21.4
ON=Cc1nccnn1 + ClCl (chlorine) ⇌ ON=Cc1nncc(Cl)n1 + Cl (hydrogen chloride): chlorination of the aromatic ring | -29.9 | -30.3
ON=Cc1nccnn1 + [H][H] (hydrogen) ⇌ ONCc1nccnn1: hydrogenation of the C=N bond | -16.3 | -8.6
ON=Cc1nccnn1 + O[N+](=O)[O-] (nitric acid) ⇌ O=[N+]([O-])c1cnnc(C=NO)n1 + O (water): nitration of the aromatic ring with nitric acid | -23.6 | -23.2
C1CC2CSCNC2O1 + OO (hydrogen peroxide) ⇌ O=S1CNC2OCCC2C1 + O (water): oxidation of the sulfur atom with hydrogen peroxide | -53.8 | -52.6
C1CC2CSCNC2O1 + ClCl (chlorine) ⇌ ClC1NC2OCCC2CS1 + Cl (hydrogen chloride): chlorination of a saturated carbon | -28.8 | -28.4
C1CC2CSCNC2O1 + ClCl (chlorine) ⇌ ClC1CC2CSCNC2O1 + Cl (hydrogen chloride): chlorination of a saturated carbon | -35.1 | -34.6
C=CC(S)OC(C)=N + Br (hydrogen bromide) ⇌ CC(=N)OC(S)CCBr: addition of hydrogen bromide to the C=C bond | -16.0 | -4.9
C=CC(S)OC(C)=N + ClCl (chlorine) ⇌ C=CC(S)(Cl)OC(C)=N + Cl (hydrogen chloride): chlorination of a saturated carbon | -24.0 | -23.2
C=CC(S)OC(C)=N + C=CC=C (1,3-butadiene) ⇌ CC(=N)OC(S)C1CC=CCC1: Diels-Alder reaction with 1,3-butadiene | -40.9 | -26.1
C=CC(S)OC(C)=N + O (water) ⇌ CC(=N)OC(S)CCO: addition of water to the C=C bond | -11.5 | 0.3
C1CC2NCNC2CN1 + ClCl (chlorine) ⇌ ClC1NC2CCNCC2N1 + Cl (hydrogen chloride): chlorination of a saturated carbon | -39.0 | -38.5
C1CC2NCNC2CN1 + ClCl (chlorine) ⇌ ClC1CC2NCNC2CN1 + Cl (hydrogen chloride): chlorination of a saturated carbon | -35.3 | -34.9